Vibrations of O=C1CCC[C@@H]1C(F)(F)F, C6H7F3O, computed (isolated molecules, harmonic):

Vibrational wavenumbers, cm⁻¹: 48, 70, 147, 178, 260, 316, 360, 434, 507, 523, 574, 589, 608, 700, 749, 853, 889, 916, 936, 982, 1022, 1072, 1133, 1175, 1182, 1197, 1229, 1245, 1287, 1308, 1313, 1345, 1351, 1403, 1459, 1503, 1516, 1814, 3044, 3055, 3061, 3070, 3125, 3134, 3136
Zero-point energy: 333.9 kJ/mol
Entropy at 298.15 K (vibrations below 60 cm^-1 counted as 60): 391.2 J/(mol K)
Rotational constants (GHz): 2.146, 1.130, 0.879